Heats of reaction, computed (isolated molecules, 298.15 K, machine-learned potential, ±0.6 kcal/mol)

{"reaction": "CC1CCCC(S)O1 + chlorine (ClCl) -> CC1CCCC(S)(Cl)O1 + hydrogen chloride (Cl)", "type": "chlorination of a saturated carbon", "reaction_enthalpy_kcal_per_mol": -31.4, "gibbs_energy_of_reaction_kcal_per_mol": -30.6}
{"reaction": "CC1CCCC(S)O1 + chlorine (ClCl) -> CC1CCC(Cl)C(S)O1 + hydrogen chloride (Cl)", "type": "chlorination of a saturated carbon", "reaction_enthalpy_kcal_per_mol": -29.8, "gibbs_energy_of_reaction_kcal_per_mol": -29.2}
{"reaction": "CS(=O)(=O)CS + chlorine (ClCl) -> O=S(=O)(CS)CCl + hydrogen chloride (Cl)", "type": "chlorination of a saturated carbon", "reaction_enthalpy_kcal_per_mol": -23.1, "gibbs_energy_of_reaction_kcal_per_mol": -22.5}
{"reaction": "CS(=O)(=O)CS + chlorine (ClCl) -> CS(=O)(=O)C(S)Cl + hydrogen chloride (Cl)", "type": "chlorination of a saturated carbon", "reaction_enthalpy_kcal_per_mol": -23.2, "gibbs_energy_of_reaction_kcal_per_mol": -22.5}
{"reaction": "CC(=O)c1nc(C)cs1 + hydroxylamine (NO) -> CC(=NO)c1nc(C)cs1 + water (O)", "type": "oxime formation", "reaction_enthalpy_kcal_per_mol": -11.4, "gibbs_energy_of_reaction_kcal_per_mol": -9.7}
{"reaction": "CC(=O)c1nc(C)cs1 + chlorine (ClCl) -> Cc1csc(C(=O)CCl)n1 + hydrogen chloride (Cl)", "type": "chlorination of a saturated carbon", "reaction_enthalpy_kcal_per_mol": -23.8, "gibbs_energy_of_reaction_kcal_per_mol": -23.1}
{"reaction": "CC(=O)c1nc(C)cs1 + methylamine (CN) -> CN=C(C)c1nc(C)cs1 + water (O)", "type": "imine formation with methylamine", "reaction_enthalpy_kcal_per_mol": -2.3, "gibbs_energy_of_reaction_kcal_per_mol": -1.1}
{"reaction": "CC(=O)c1nc(C)cs1 + methane (C) -> acetaldehyde (CC=O) + Cc1csc(C)n1", "type": "exchange of groups with methane", "reaction_enthalpy_kcal_per_mol": 9.6, "gibbs_energy_of_reaction_kcal_per_mol": 7.2}
{"reaction": "CC(=O)c1nc(C)cs1 + methanol (CO) -> COC(C)(O)c1nc(C)cs1", "type": "addition of methanol to the carbonyl group", "reaction_enthalpy_kcal_per_mol": -7.9, "gibbs_energy_of_reaction_kcal_per_mol": 5.9}
{"reaction": "CC(=O)c1nc(C)cs1 + hydrogen ([H][H]) -> Cc1csc(C(C)O)n1", "type": "hydrogenation of the C=O bond", "reaction_enthalpy_kcal_per_mol": -13.3, "gibbs_energy_of_reaction_kcal_per_mol": -3.9}
{"reaction": "CC(=O)c1nc(C)cs1 + methane (C) -> ethane (CC) + Cc1csc(C=O)n1", "type": "exchange of groups with methane", "reaction_enthalpy_kcal_per_mol": 10.7, "gibbs_energy_of_reaction_kcal_per_mol": 10.3}
{"reaction": "CCCOC=CC(F)F + hydrogen chloride (Cl) -> CCCOC(Cl)CC(F)F", "type": "addition of hydrogen chloride to the C=C bond", "reaction_enthalpy_kcal_per_mol": -15.7, "gibbs_energy_of_reaction_kcal_per_mol": -5.3}
{"reaction": "CCCOC=CC(F)F + hydrogen chloride (Cl) -> CCCOCC(Cl)C(F)F", "type": "addition of hydrogen chloride to the C=C bond", "reaction_enthalpy_kcal_per_mol": -8.5, "gibbs_energy_of_reaction_kcal_per_mol": 2.2}
{"reaction": "CCCOC=CC(F)F + methane (C) -> C=COCCC + CC(F)F", "type": "exchange of groups with methane", "reaction_enthalpy_kcal_per_mol": 2.2, "gibbs_energy_of_reaction_kcal_per_mol": 0.3}
{"reaction": "CCCOC=CC(F)F + water (O) -> CCCOC(O)CC(F)F", "type": "addition of water to the C=C bond", "reaction_enthalpy_kcal_per_mol": -14.8, "gibbs_energy_of_reaction_kcal_per_mol": -3.7}
{"reaction": "CCCOC=CC(F)F + methane (C) -> propane (CCC) + COC=CC(F)F", "type": "exchange of groups with methane", "reaction_enthalpy_kcal_per_mol": 5.9, "gibbs_energy_of_reaction_kcal_per_mol": 4.3}
{"reaction": "CCCOC=CC(F)F + hydrogen bromide (Br) -> CCCOC(Br)CC(F)F", "type": "addition of hydrogen bromide to the C=C bond", "reaction_enthalpy_kcal_per_mol": -17.5, "gibbs_energy_of_reaction_kcal_per_mol": -6.7}
{"reaction": "CCCOC=CC(F)F + hydrogen bromide (Br) -> CCCOCC(Br)C(F)F", "type": "addition of hydrogen bromide to the C=C bond", "reaction_enthalpy_kcal_per_mol": -10.8, "gibbs_energy_of_reaction_kcal_per_mol": 0.1}
{"reaction": "CCCOC=CC(F)F + bromine (BrBr) -> CCCOC(Br)C(Br)C(F)F", "type": "addition of bromine to the C=C bond", "reaction_enthalpy_kcal_per_mol": -24.0, "gibbs_energy_of_reaction_kcal_per_mol": -12.3}
{"reaction": "C#CCCC(=N)C(C)C + chlorine (ClCl) -> C#CC(Cl)CC(=N)C(C)C + hydrogen chloride (Cl)", "type": "chlorination of a saturated carbon", "reaction_enthalpy_kcal_per_mol": -26.8, "gibbs_energy_of_reaction_kcal_per_mol": -25.8}
{"reaction": "C#CCCC(=N)C(C)C + hydrogen ([H][H]) -> C=CCCC(=N)C(C)C", "type": "hydrogenation of the C#C bond to C=C", "reaction_enthalpy_kcal_per_mol": -39.1, "gibbs_energy_of_reaction_kcal_per_mol": -30.4}
{"reaction": "C#CCCC(=N)C(C)C + hydrogen ([H][H]) -> C#CCCC(N)C(C)C", "type": "hydrogenation of the C=N bond", "reaction_enthalpy_kcal_per_mol": -20.4, "gibbs_energy_of_reaction_kcal_per_mol": -11.3}
{"reaction": "C#CCCC(=N)C(C)C + methane (C) -> acetylene (C#C) + CCCC(=N)C(C)C", "type": "exchange of groups with methane", "reaction_enthalpy_kcal_per_mol": 7.8, "gibbs_energy_of_reaction_kcal_per_mol": 8.1}
{"reaction": "C#CCCC(=N)C(C)C + chlorine (ClCl) -> C#CCCC(=N)C(C)CCl + hydrogen chloride (Cl)", "type": "chlorination of a saturated carbon", "reaction_enthalpy_kcal_per_mol": -28.6, "gibbs_energy_of_reaction_kcal_per_mol": -27.5}
{"reaction": "FC(F)COCC1CO1 + methane (C) -> methyloxirane (CC1CO1) + COCC(F)F", "type": "exchange of groups with methane", "reaction_enthalpy_kcal_per_mol": 4.3, "gibbs_energy_of_reaction_kcal_per_mol": 2.0}
{"reaction": "FC(F)COCC1CO1 + methane (C) -> CC(F)F + methoxymethyloxirane (COCC1CO1)", "type": "exchange of groups with methane", "reaction_enthalpy_kcal_per_mol": 2.1, "gibbs_energy_of_reaction_kcal_per_mol": 0.1}
{"reaction": "FC(F)COCC1CO1 + water (O) -> OCC(O)COCC(F)F", "type": "opening of the epoxide with water", "reaction_enthalpy_kcal_per_mol": -23.1, "gibbs_energy_of_reaction_kcal_per_mol": -11.7}
{"reaction": "FC(F)COCC1CO1 + chlorine (ClCl) -> FC(F)COCC1(Cl)CO1 + hydrogen chloride (Cl)", "type": "chlorination of a saturated carbon", "reaction_enthalpy_kcal_per_mol": -31.4, "gibbs_energy_of_reaction_kcal_per_mol": -30.4}
{"reaction": "FC(F)COCC1CO1 + chlorine (ClCl) -> FC(F)(Cl)COCC1CO1 + hydrogen chloride (Cl)", "type": "chlorination of a saturated carbon", "reaction_enthalpy_kcal_per_mol": -29.3, "gibbs_energy_of_reaction_kcal_per_mol": -28.3}
{"reaction": "O=Cc1ncnc(S)n1 + hydroxylamine (NO) -> ON=Cc1ncnc(S)n1 + water (O)", "type": "oxime formation", "reaction_enthalpy_kcal_per_mol": -16.4, "gibbs_energy_of_reaction_kcal_per_mol": -14.1}
{"reaction": "O=Cc1ncnc(S)n1 + hydrogen peroxide (OO) -> O=C(O)c1ncnc(S)n1 + water (O)", "type": "oxidation of the C(=O)-H group with hydrogen peroxide", "reaction_enthalpy_kcal_per_mol": -86.6, "gibbs_energy_of_reaction_kcal_per_mol": -84.8}
{"reaction": "O=Cc1ncnc(S)n1 + chlorine (ClCl) -> O=Cc1nc(S)nc(Cl)n1 + hydrogen chloride (Cl)", "type": "chlorination of the aromatic ring", "reaction_enthalpy_kcal_per_mol": -29.4, "gibbs_energy_of_reaction_kcal_per_mol": -28.9}
{"reaction": "O=Cc1ncnc(S)n1 + methane (C) -> formaldehyde (C=O) + Cc1ncnc(S)n1", "type": "exchange of groups with methane", "reaction_enthalpy_kcal_per_mol": 2.8, "gibbs_energy_of_reaction_kcal_per_mol": 1.1}
{"reaction": "O=Cc1ncnc(S)n1 + nitric acid (O[N+](=O)[O-]) -> O=Cc1nc(S)nc([N+](=O)[O-])n1 + water (O)", "type": "nitration of the aromatic ring with nitric acid", "reaction_enthalpy_kcal_per_mol": -21.2, "gibbs_energy_of_reaction_kcal_per_mol": -19.9}
{"reaction": "O=Cc1ncnc(S)n1 + hydrogen cyanide (C#N) -> N#CC(O)c1ncnc(S)n1", "type": "addition of hydrogen cyanide to the carbonyl group", "reaction_enthalpy_kcal_per_mol": -16.2, "gibbs_energy_of_reaction_kcal_per_mol": -4.9}
{"reaction": "O=Cc1ncnc(S)n1 + water (O) -> OC(O)c1ncnc(S)n1", "type": "hydration of the carbonyl group", "reaction_enthalpy_kcal_per_mol": -10.6, "gibbs_energy_of_reaction_kcal_per_mol": 0.9}
{"reaction": "O=Cc1ncnc(S)n1 + hydrogen ([H][H]) -> OCc1ncnc(S)n1", "type": "hydrogenation of the C=O bond", "reaction_enthalpy_kcal_per_mol": -24.1, "gibbs_energy_of_reaction_kcal_per_mol": -15.4}
{"reaction": "NCC=CP + 1,3-butadiene (C=CC=C) -> NCC1CC=CCC1P", "type": "Diels-Alder reaction with 1,3-butadiene", "reaction_enthalpy_kcal_per_mol": -38.8, "gibbs_energy_of_reaction_kcal_per_mol": -23.6}
{"reaction": "NCC=CP + hydrogen chloride (Cl) -> NCCC(P)Cl", "type": "addition of hydrogen chloride to the C=C bond", "reaction_enthalpy_kcal_per_mol": -14.1, "gibbs_energy_of_reaction_kcal_per_mol": -3.4}
{"reaction": "NCC=CP + hydrogen bromide (Br) -> NCC(Br)CP", "type": "addition of hydrogen bromide to the C=C bond", "reaction_enthalpy_kcal_per_mol": -19.3, "gibbs_energy_of_reaction_kcal_per_mol": -8.3}
{"reaction": "NCC=CP + methane (C) -> CC=CP + methylamine (CN)", "type": "exchange of groups with methane", "reaction_enthalpy_kcal_per_mol": 4.1, "gibbs_energy_of_reaction_kcal_per_mol": 2.0}
{"reaction": "NCC=CP + chlorine (ClCl) -> NC(Cl)C=CP + hydrogen chloride (Cl)", "type": "chlorination of a saturated carbon", "reaction_enthalpy_kcal_per_mol": -34.9, "gibbs_energy_of_reaction_kcal_per_mol": -34.4}
{"reaction": "NCC=CP + water (O) -> NCC(O)CP", "type": "addition of water to the C=C bond", "reaction_enthalpy_kcal_per_mol": -12.7, "gibbs_energy_of_reaction_kcal_per_mol": -1.4}
{"reaction": "NCC=CP + methane (C) -> C=CP + ethylamine (CCN)", "type": "exchange of groups with methane", "reaction_enthalpy_kcal_per_mol": 5.1, "gibbs_energy_of_reaction_kcal_per_mol": 3.2}
{"reaction": "NCC=CP + hydrogen ([H][H]) -> NCCCP", "type": "hydrogenation of the C=C bond", "reaction_enthalpy_kcal_per_mol": -28.9, "gibbs_energy_of_reaction_kcal_per_mol": -20.4}
{"reaction": "NCC(O)Cl + chlorine (ClCl) -> NCC(O)(Cl)Cl + hydrogen chloride (Cl)", "type": "chlorination of a saturated carbon", "reaction_enthalpy_kcal_per_mol": -27.8, "gibbs_energy_of_reaction_kcal_per_mol": -27.1}
{"reaction": "NCC(O)Cl + water (O) -> NCC(O)O + hydrogen chloride (Cl)", "type": "exchange of chlorine for hydroxyl", "reaction_enthalpy_kcal_per_mol": 0.3, "gibbs_energy_of_reaction_kcal_per_mol": 0.9}
{"reaction": "NCC(O)Cl + methane (C) -> CC(O)Cl + methylamine (CN)", "type": "exchange of groups with methane", "reaction_enthalpy_kcal_per_mol": 7.7, "gibbs_energy_of_reaction_kcal_per_mol": 5.3}
{"reaction": "NCC(O)Cl + chlorine (ClCl) -> NC(Cl)C(O)Cl + hydrogen chloride (Cl)", "type": "chlorination of a saturated carbon", "reaction_enthalpy_kcal_per_mol": -32.2, "gibbs_energy_of_reaction_kcal_per_mol": -31.6}
{"reaction": "NCC(O)Cl + methane (C) -> ethylamine (CCN) + OCCl", "type": "exchange of groups with methane", "reaction_enthalpy_kcal_per_mol": 11.4, "gibbs_energy_of_reaction_kcal_per_mol": 8.7}
{"reaction": "NCC(O)Cl -> NC=CO + hydrogen chloride (Cl)", "type": "loss of hydrogen chloride", "reaction_enthalpy_kcal_per_mol": 15.2, "gibbs_energy_of_reaction_kcal_per_mol": 4.2}
{"reaction": "NCC(O)Cl -> NC=CCl + water (O)", "type": "loss of water", "reaction_enthalpy_kcal_per_mol": 10.6, "gibbs_energy_of_reaction_kcal_per_mol": -1.0}
{"reaction": "NCC(O)Cl -> NCC(=O)Cl + hydrogen ([H][H])", "type": "loss of hydrogen from the alcohol", "reaction_enthalpy_kcal_per_mol": 13.7, "gibbs_energy_of_reaction_kcal_per_mol": 4.2}
{"reaction": "C#CCCCOC(C)=O + methane (C) -> ethylacetylene (C#CCC) + ethyl acetate (CCOC(C)=O)", "type": "exchange of groups with methane", "reaction_enthalpy_kcal_per_mol": 2.9, "gibbs_energy_of_reaction_kcal_per_mol": 0.4}
{"reaction": "C#CCCCOC(C)=O + chlorine (ClCl) -> C#CC(Cl)CCOC(C)=O + hydrogen chloride (Cl)", "type": "chlorination of a saturated carbon", "reaction_enthalpy_kcal_per_mol": -26.7, "gibbs_energy_of_reaction_kcal_per_mol": -26.1}
{"reaction": "C#CCCCOC(C)=O + chlorine (ClCl) -> C#CCCC(Cl)OC(C)=O + hydrogen chloride (Cl)", "type": "chlorination of a saturated carbon", "reaction_enthalpy_kcal_per_mol": -30.7, "gibbs_energy_of_reaction_kcal_per_mol": -29.8}
{"reaction": "C#CCCCOC(C)=O + hydrogen ([H][H]) -> C=CCCCOC(C)=O", "type": "hydrogenation of the C#C bond to C=C", "reaction_enthalpy_kcal_per_mol": -39.8, "gibbs_energy_of_reaction_kcal_per_mol": -31.0}
{"reaction": "C#CCCCOC(C)=O + methane (C) -> propyne (C#CC) + CCCOC(C)=O", "type": "exchange of groups with methane", "reaction_enthalpy_kcal_per_mol": 2.4, "gibbs_energy_of_reaction_kcal_per_mol": 0.8}
{"reaction": "C#CCCCOC(C)=O + water (O) -> C#CCCCO + acetic acid (CC(=O)O)", "type": "hydrolysis of the C(=O)-O bond", "reaction_enthalpy_kcal_per_mol": 4.2, "gibbs_energy_of_reaction_kcal_per_mol": 2.6}
{"reaction": "NCC1C=CC=CC=C1 + hydrogen bromide (Br) -> NCC1C=CC=CC(Br)C1", "type": "addition of hydrogen bromide to the C=C bond", "reaction_enthalpy_kcal_per_mol": -11.3, "gibbs_energy_of_reaction_kcal_per_mol": -0.6}
{"reaction": "NCC1C=CC=CC=C1 + ethylene (C=C) -> NCC1C=CC2C=CC1CC2", "type": "Diels-Alder reaction with ethylene", "reaction_enthalpy_kcal_per_mol": -28.1, "gibbs_energy_of_reaction_kcal_per_mol": -14.6}
{"reaction": "NCC1C=CC=CC=C1 + chlorine (ClCl) -> NCC1(Cl)C=CC=CC=C1 + hydrogen chloride (Cl)", "type": "chlorination of a saturated carbon", "reaction_enthalpy_kcal_per_mol": -31.4, "gibbs_energy_of_reaction_kcal_per_mol": -30.3}
{"reaction": "NCC1C=CC=CC=C1 + bromine (BrBr) -> NCC1C=CC(Br)C(Br)C=C1", "type": "addition of bromine to the C=C bond", "reaction_enthalpy_kcal_per_mol": -16.2, "gibbs_energy_of_reaction_kcal_per_mol": -5.1}
{"reaction": "NCC1C=CC=CC=C1 + hydrogen ([H][H]) -> NCC1C=CC=CCC1", "type": "hydrogenation of the C=C bond", "reaction_enthalpy_kcal_per_mol": -21.2, "gibbs_energy_of_reaction_kcal_per_mol": -12.6}
{"reaction": "NCC1C=CC=CC=C1 + water (O) -> NCC1C=CC=CC(O)C1", "type": "addition of water to the C=C bond", "reaction_enthalpy_kcal_per_mol": -3.0, "gibbs_energy_of_reaction_kcal_per_mol": 7.9}
{"reaction": "NCC1C=CC=CC=C1 + hydrogen chloride (Cl) -> NCC1C=CCC(Cl)C=C1", "type": "addition of hydrogen chloride to the C=C bond", "reaction_enthalpy_kcal_per_mol": -3.9, "gibbs_energy_of_reaction_kcal_per_mol": 6.7}
{"reaction": "NCC1C=CC=CC=C1 + chlorine (ClCl) -> NC(Cl)C1C=CC=CC=C1 + hydrogen chloride (Cl)", "type": "chlorination of a saturated carbon", "reaction_enthalpy_kcal_per_mol": -35.9, "gibbs_energy_of_reaction_kcal_per_mol": -35.0}
{"reaction": "CSCC=CN[N+](=O)[O-] + hydrogen peroxide (OO) -> CS(=O)CC=CN[N+](=O)[O-] + water (O)", "type": "oxidation of the sulfur atom with hydrogen peroxide", "reaction_enthalpy_kcal_per_mol": -56.2, "gibbs_energy_of_reaction_kcal_per_mol": -54.1}
{"reaction": "CSCC=CN[N+](=O)[O-] + bromine (BrBr) -> CSCC(Br)C(Br)N[N+](=O)[O-]", "type": "addition of bromine to the C=C bond", "reaction_enthalpy_kcal_per_mol": -25.4, "gibbs_energy_of_reaction_kcal_per_mol": -13.5}
{"reaction": "CSCC=CN[N+](=O)[O-] + hydrogen chloride (Cl) -> CSCCC(Cl)N[N+](=O)[O-]", "type": "addition of hydrogen chloride to the C=C bond", "reaction_enthalpy_kcal_per_mol": -11.1, "gibbs_energy_of_reaction_kcal_per_mol": -0.2}
{"reaction": "CSCC=CN[N+](=O)[O-] + chlorine (ClCl) -> CSC(Cl)C=CN[N+](=O)[O-] + hydrogen chloride (Cl)", "type": "chlorination of a saturated carbon", "reaction_enthalpy_kcal_per_mol": -27.5, "gibbs_energy_of_reaction_kcal_per_mol": -27.0}
{"reaction": "CSCC=CN[N+](=O)[O-] + hydrogen chloride (Cl) -> CSCC(Cl)CN[N+](=O)[O-]", "type": "addition of hydrogen chloride to the C=C bond", "reaction_enthalpy_kcal_per_mol": -13.4, "gibbs_energy_of_reaction_kcal_per_mol": -2.2}
{"reaction": "CSCC=CN[N+](=O)[O-] + hydrogen bromide (Br) -> CSCC(Br)CN[N+](=O)[O-]", "type": "addition of hydrogen bromide to the C=C bond", "reaction_enthalpy_kcal_per_mol": -14.5, "gibbs_energy_of_reaction_kcal_per_mol": -3.6}
{"reaction": "CSCC=CN[N+](=O)[O-] + hydrogen ([H][H]) -> CSCCCN[N+](=O)[O-]", "type": "hydrogenation of the C=C bond", "reaction_enthalpy_kcal_per_mol": -28.1, "gibbs_energy_of_reaction_kcal_per_mol": -18.9}
{"reaction": "CSCC=CN[N+](=O)[O-] + 1,3-butadiene (C=CC=C) -> CSCC1CC=CCC1N[N+](=O)[O-]", "type": "Diels-Alder reaction with 1,3-butadiene", "reaction_enthalpy_kcal_per_mol": -38.3, "gibbs_energy_of_reaction_kcal_per_mol": -23.1}